**Conformers of CCn1nncc1N(C)[C@]12CCCC[C@@]1([Si](C)(C)C)SCC2, calculated (isolated molecules, atoms numbered as in the SMILES, hydrogens last, from a machine-learned potential, ±0.004 eV)**

{"conformer": "1", "shape": "C1-C2-N3-N4 80°; C6-C7-N8-C9 -68°; C7-N8-C10-C11 -97°; C14-C15-Si16-C17 170°; N8 on C10 equatorial; C22 on C10 axial; Si16 on C15 axial; S20 on C15 equatorial", "delta_e_ev": 0.000}
{"conformer": "2", "shape": "C1-C2-N3-N4 -76°; C6-C7-N8-C9 67°; C7-N8-C10-C11 -37°; C14-C15-Si16-C17 51°; N8 on C10 equatorial; C22 on C10 axial; Si16 on C15 axial; S20 on C15 equatorial", "delta_e_ev": 0.012}
{"conformer": "3", "shape": "C1-C2-N3-N4 -44°; C6-C7-N8-C9 -72°; C7-N8-C10-C11 -98°; C14-C15-Si16-C17 53°; N8 on C10 equatorial; C22 on C10 axial; Si16 on C15 axial; S20 on C15 equatorial", "delta_e_ev": 0.035}
{"conformer": "4", "shape": "C1-C2-N3-N4 -72°; C6-C7-N8-C9 107°; C7-N8-C10-C11 -132°; C14-C15-Si16-C17 170°; N8 on C10 equatorial; C22 on C10 axial; Si16 on C15 axial; S20 on C15 equatorial", "delta_e_ev": 0.110}